Geometry and vibrations, calculated (gas phase, Å, at the energy minimum)

C=C[C@@H](C#N)c1ccccc1, C10H9N

Frequencies (harmonic, cm-1): 17, 82, 98, 158, 183, 273, 327, 382, 408, 434, 514, 581, 624, 631, 685, 710, 773, 846, 857, 926, 928, 958, 988, 990, 1009, 1014, 1020, 1050, 1101, 1120, 1174, 1201, 1213, 1258, 1314, 1330, 1346, 1371, 1453, 1491, 1533, 1637, 1653, 1690, 2294, 3051, 3152, 3172, 3176, 3180, 3191, 3202, 3212, 3248
Zero-point energy: 4.354 eV
Entropy at 298.15 K (vibrations below 60 cm^-1 counted as 60): 408.7 J/(mol K)
Rotational constants (GHz): 2.156, 0.712, 0.687

20
C=C[C@@H](C#N)c1ccccc1 C10H9N
C 1.19 1.18 0.69
C 1.70 -1.55 0.67
N -3.06 -0.14 1.43
C 0.45 -1.08 0.30
C -2.23 0.29 0.76
H -1.17 1.90 -0.00
C 2.44 0.70 1.07
C 2.70 -0.66 1.06
C -1.17 0.81 -0.12
C -2.48 -0.23 -2.01
H 3.67 -1.03 1.35
H -0.71 0.87 -2.26
H 0.99 2.24 0.71
H 1.89 -2.62 0.66
C -1.45 0.48 -1.57
H 3.21 1.40 1.37
H -2.60 -0.43 -3.07
C 0.19 0.29 0.31
H -0.33 -1.77 -0.00
H -3.23 -0.63 -1.34

C=C[C@@H](S/C=C/C(=C)C)C(F)F, C9H12F2S

Frequencies (harmonic, cm-1): 31, 34, 54, 75, 96, 157, 161, 184, 214, 224, 242, 284, 295, 375, 393, 462, 490, 504, 544, 620, 702, 757, 825, 840, 850, 870, 897, 908, 945, 979, 999, 1008, 1018, 1042, 1068, 1108, 1158, 1182, 1221, 1248, 1311, 1314, 1329, 1348, 1398, 1411, 1414, 1447, 1466, 1490, 1504, 1626, 1678, 1687, 3034, 3076, 3096, 3108, 3133, 3144, 3148, 3155, 3166, 3182, 3241, 3241
Zero-point energy: 5.158 eV
Entropy at 298.15 K (vibrations below 60 cm^-1 counted as 60): 494.9 J/(mol K)
Rotational constants (GHz): 1.688, 0.341, 0.304

24
C=C[C@@H](S/C=C/C(=C)C)C(F)F C9H12F2S
H 1.48 -2.63 0.39
H 3.14 2.02 0.67
C -1.07 3.52 0.26
C 1.06 2.31 0.81
H -2.05 3.45 -0.20
H -0.80 -4.86 -0.96
C -0.50 -2.85 -0.40
S -1.32 0.93 0.95
F -1.23 3.89 1.56
C 0.99 -2.86 -0.56
C -1.16 -1.61 0.03
H -2.24 -1.64 0.12
C 2.18 1.98 0.18
H 1.31 -2.11 -1.28
C -0.50 -0.47 0.32
H 0.57 -0.40 0.24
C -1.25 -3.94 -0.64
H -2.32 -3.92 -0.52
C -0.29 2.23 0.17
F -0.37 4.51 -0.35
H 1.33 -3.83 -0.89
H 1.07 2.63 1.85
H 2.17 1.65 -0.85
H -0.20 1.98 -0.89